Conformers, computed (gas phase, atoms numbered as in the SMILES, hydrogens last, ±0.1 kcal/mol):

C#C[C@@H]1CCCSC1:

conformer	shape	ΔE (kcal/mol)
1	C2 on C3 equatorial	0.00
2	C2 on C3 axial	1.23
3	differs in other angles	5.98
4	differs in other angles	6.10

C#C[C@@H]1CCCS[C@@H]2CCOCS[C@@H](O)[C@H]12:

conformer	shape	ΔE (kcal/mol)
1	S13-C14-O15-H33 -53°	0.00
2	S13-C14-O15-H33 -55°	0.77
3	S13-C14-O15-H33 68°	2.26

C#C[C@@H]1CCCc2cccc(SCC(C)C)c21:

conformer	shape	ΔE (kcal/mol)
1	C10-C11-S12-C13 60°; C11-S12-C13-C14 67°; S12-C13-C14-C15 67°	0.00
2	C10-C11-S12-C13 -26°; C11-S12-C13-C14 -65°; S12-C13-C14-C15 -63°	0.09
3	C10-C11-S12-C13 53°; C11-S12-C13-C14 87°; S12-C13-C14-C15 172°	0.62
4	C10-C11-S12-C13 54°; C11-S12-C13-C14 86°; S12-C13-C14-C15 62°	0.73
5	C10-C11-S12-C13 93°; C11-S12-C13-C14 -71°; S12-C13-C14-C15 -65°	0.87

C#C[C@@H]1CCN[C@@H](C(N)=O)[C@@](O)(OC(=O)c2ccccc2)C1:

conformer	shape	ΔE (kcal/mol)
1	N6-C7-C8-N9 176°; C7-C8-N9-H31 -175°; C7-C11-O12-H33 172°; C7-C11-O13-C14 -165°; C11-O13-C14-O15 1°; hydrogen bond N6-H···O10 2.00 Å; hydrogen bond N9-H···O12 1.95 Å; hydrogen bond O12-H···O15 1.92 Å	0.00
2	N6-C7-C8-N9 -11°; C7-C8-N9-H31 -177°; C7-C11-O12-H33 33°; C7-C11-O13-C14 -175°; C11-O13-C14-O15 -13°; hydrogen bond O12-H···O10 1.73 Å	0.18
3	N6-C7-C8-N9 -10°; C7-C8-N9-H31 -177°; C7-C11-O12-H33 33°; C7-C11-O13-C14 -178°; C11-O13-C14-O15 -9°; hydrogen bond O12-H···O10 1.73 Å	0.19
4	N6-C7-C8-N9 -159°; C7-C8-N9-H31 -19°; C7-C11-O12-H33 172°; C7-C11-O13-C14 -163°; C11-O13-C14-O15 -1°; hydrogen bond N9-H···O12 2.19 Å; hydrogen bond O12-H···O15 1.96 Å	1.51
5	N6-C7-C8-N9 -36°; C7-C8-N9-H31 12°; C7-C11-O12-H33 177°; C7-C11-O13-C14 -168°; C11-O13-C14-O15 7°; hydrogen bond O12-H···O15 2.03 Å	2.49

C#C[C@@H]1CCN[C@H](C(N)=O)[C@@](O)(OC(=O)c2ccccc2)C1:

conformer	shape	ΔE (kcal/mol)
1	N6-C7-C8-N9 -7°; C7-C8-N9-H31 174°; C7-C11-O12-H33 175°; C7-C11-O13-C14 -161°; C11-O13-C14-O15 -9°; hydrogen bond O12-H···O15 1.98 Å	0.00
2	N6-C7-C8-N9 26°; C7-C8-N9-H31 -178°; C7-C11-O12-H33 54°; C7-C11-O13-C14 -173°; C11-O13-C14-O15 -14°; hydrogen bond O12-H···O10 1.90 Å	0.40
3	N6-C7-C8-N9 161°; C7-C8-N9-H31 -5°; C7-C11-O12-H33 -40°; C7-C11-O13-C14 58°; C11-O13-C14-O15 -7°; hydrogen bond N6-H···O10 2.12 Å; hydrogen bond N9-H···O15 2.15 Å; hydrogen bond O12-H···N6 2.03 Å	0.73
4	N6-C7-C8-N9 -51°; C7-C8-N9-H31 -173°; C7-C11-O12-H33 178°; C7-C11-O13-C14 -166°; C11-O13-C14-O15 -4°; hydrogen bond N9-H···O12 2.12 Å; hydrogen bond O12-H···O15 2.05 Å	2.57
5	N6-C7-C8-N9 -9°; C7-C8-N9-H31 21°; C7-C11-O12-H33 -179°; C7-C11-O13-C14 -166°; C11-O13-C14-O15 -3°; hydrogen bond O12-H···O15 2.03 Å	3.12

C#C[C@@H]1CCN[C@H](C(N)=O)[C@](O)(OC(=O)c2ccccc2)C1:

conformer	shape	ΔE (kcal/mol)
1	N6-C7-C8-N9 -1°; C7-C8-N9-H31 5°; C7-C11-O12-H33 -48°; C7-C11-O13-C14 -62°; C11-O13-C14-O15 3°; hydrogen bond N6-H···O15 1.95 Å; hydrogen bond O12-H···O10 1.90 Å	0.00
2	N6-C7-C8-N9 19°; C7-C8-N9-H31 -177°; C7-C11-O12-H33 -14°; C7-C11-O13-C14 63°; C11-O13-C14-O15 -16°; hydrogen bond O12-H···O10 1.66 Å	4.89
3	N6-C7-C8-N9 30°; C7-C8-N9-H31 178°; C7-C11-O12-H33 -67°; C7-C11-O13-C14 67°; C11-O13-C14-O15 11°; hydrogen bond O12-H···O15 1.90 Å	5.86
4	N6-C7-C8-N9 -2°; C7-C8-N9-H31 169°; C7-C11-O12-H33 -171°; C7-C11-O13-C14 161°; C11-O13-C14-O15 5°; hydrogen bond O12-H···O15 1.96 Å	7.48